Enthalpies of isomers, computed (isolated molecules, 298.15 K, machine-learned potential, ±1.4 kJ/mol)

C3H5BrF3N

isomer: enthalpy above the lowest of these (kJ/mol)
- N[C@@H](Br)CC(F)(F)F: 0
- FC(F)(F)CNCBr: 30

C17H23N3O3

- C=C[C@@H]1C[C@H](C(=O)N(C(N)=O)c2cocn2)C[C@@H]2CCC[C@@H]2C1: 0
- C=C[C@@H]1C[C@@H](C(=O)N(C(N)=O)c2cocn2)C[C@H]2CCC[C@@H]2C1: 2
- C=C[C@@H]1C[C@@H](C(=O)N(C(N)=O)c2cocn2)C[C@H]2CCC[C@H]2C1: 7
- C=C[C@@H]1C[C@@H](C(=O)N(C(N)=O)c2cocn2)C[C@@H]2CCC[C@@H]2C1: 7

C15H29N6OP

- CCO[C@@H]1C[C@@H]2[C@H](CCN[C@@H](Cn3cnnn3)[C@H]2P(C)C)CN1: 0
- CCO[C@@H]1C[C@@H]2[C@H](CCN[C@@H](Cn3cnnn3)[C@@H]2P(C)C)CN1: 13
- CCO[C@@H]1C[C@@H]2[C@@H](CCN[C@H](Cn3cnnn3)[C@H]2P(C)C)CN1: 21
- CCO[C@@H]1C[C@@H]2[C@@H](CCN[C@H](Cn3cnnn3)[C@@H]2P(C)C)CN1: 42